## Bonds broken and formed, calculated (isolated molecules, 298.15 K, bond dissociation enthalpies in kJ/mol, machine-learned potential, ±2 kJ/mol)

CCc1cccc(OCCN)c1 + [H][H] → CC + NCCOc1ccccc1: ΔH -31.1 kJ/mol
  broken: C-C in CCc1cccc(OCCN)c1 426.5, H-H in [H][H] 435.4
  formed: C-H in CC 422.8, C-H in NCCOc1ccccc1 470.2